# Electron affinities of radicals, calculated (isolated molecules, 298.15 K, from a machine-learned potential, ±0.03 eV)

radical	anion	electron affinity (eV)
CC(C)(C)c1cccc([Si](C)(C)C)c1[N]c1c[nH]cn1	CC(C)(C)c1cccc([Si](C)(C)C)c1[N-]c1c[nH]cn1	1.840
CC(C)(C)c1cccc([Si](C)(C)C)c1NC1=C[N]C=N1	CC(C)(C)c1cccc([Si](C)(C)C)c1Nc1c[n-]cn1	2.298
CC(C)(C)c1cccc2nnc(C=N[O])nc12	CC(C)(C)c1cccc2nnc(C=N[O-])nc12	2.348
CC(C)(C)c1ccnc(C([O])(F)N2CCCCC2)c1Cl	CC(C)(C)c1ccnc(C([O-])(F)N2CCCCC2)c1Cl	2.794
CC(C)(C)c1ccnn1C(C=N[O])Nc1ccccc1F	CC(C)(C)c1ccnn1C(C=N[O-])Nc1ccccc1F	2.347
CC(C)(C)c1ccnn1C(C=NO)[N]c1ccccc1F	CC(C)(C)c1ccnn1C(C=NO)[N-]c1ccccc1F	2.396
CC(C)(C)C1=C[N]N=C1	CC(C)(C)c1cn[n-]c1	2.854
CC(C)(C)C1=N[N]N=C1	CC(C)(C)c1cn[n-]n1	3.338